Enthalpies of homolysis, computed (isolated molecules, 298.15 K, from a machine-learned potential, ±2 kJ/mol)

**CSc1ccc(NC(C)=O)[nH]1**

bond	radicals formed	enthalpy of homolysis (kJ/mol)
C-H	CSc1[c]cc(NC(C)=O)[nH]1 + [H]	501.5
C-H	CSc1c[c]c(NC(C)=O)[nH]1 + [H]	500.5
C-N	CSc1cc[c][nH]1 + CC([NH])=O	494.8
C-H	[CH2]C(=O)Nc1ccc(SC)[nH]1 + [H]	407.2
C-H	[CH2]Sc1ccc(NC(C)=O)[nH]1 + [H]	397.1
C-S	C[S] + CC(=O)Nc1cc[c][nH]1	395.8
C-C	CSc1ccc(N[C]=O)[nH]1 + [CH3]	378.5
N-H	CSc1ccc([N]C(C)=O)[nH]1 + [H]	337.3
N-H	CSC1=CC=C(NC(C)=O)[N]1 + [H]	334.8
C-N	CSc1ccc([NH])[nH]1 + C[C]=O	313.2
C-S	[CH3] + CC(=O)Nc1ccc([S])[nH]1	235.6

**CC(O)CCBr**

bond	radicals formed	enthalpy of homolysis (kJ/mol)
O-H	CC([O])CCBr + [H]	443.6
C-H	[CH2]C(O)CCBr + [H]	427.9
C-H	CC(O)C[CH]Br + [H]	412.8
C-H	CC(O)[CH]CBr + [H]	410.0
C-O	C[CH]CCBr + [OH]	403.5
C-H	C[C](O)CCBr + [H]	395.3
C-C	[CH2]C(C)O + [CH2]Br	381.6
C-C	[CH3] + O[CH]CCBr	365.6
C-C	C[CH]O + [CH2]CBr	356.0
C-Br	[CH2]CC(C)O + [Br]	298.4